# Enthalpies of homolysis, calculated (gas phase, 298.15 K, machine-learned potential, ±2 kJ/mol)

## COc1nnc(NN)s1

bond  radicals formed          enthalpy of homolysis (kJ/mol)
N-N   COc1nnc([NH])s1 + [NH2]  215.3
C-O   [CH3] + NNc1nnc([O])s1   226.1
N-H   COc1nnc([N]N)s1 + [H]    306.0
N-H   COc1nnc(N[NH])s1 + [H]   341.8
C-N   COc1nn[c]s1 + [NH]N      362.9
C-H   [CH2]Oc1nnc(NN)s1 + [H]  418.5
C-O   C[O] + NNc1nn[c]s1       436.9

## C1NCC2CCC2S1

bond  radicals formed        enthalpy of homolysis (kJ/mol)
C-H   [CH]1NCC2CCC2S1 + [H]  370.5
C-H   [CH]1NCSC2CCC12 + [H]  376.9
C-H   C1NCC2CC[C]2S1 + [H]   381.7
N-H   C1[N]CC2CCC2S1 + [H]   388.9
C-H   C1NC[C]2CCC2S1 + [H]   406.3
C-H   [CH]1CC2CNCSC12 + [H]  411.1
C-H   [CH]1CC2SCNCC12 + [H]  413.8